# Computed bonds broken and formed (isolated molecules, 298.15 K, bond dissociation enthalpies in kcal/mol, machine-learned potential, ±0.6 kcal/mol)

COOCCCCCc1ccccc1 + [H][H] -> c1ccccc1 + CCCCCOOC
Broken: C-C in COOCCCCCc1ccccc1 103.9, H-H in [H][H] 104.1
Formed: C-H in c1ccccc1 112.6, C-H in CCCCCOOC 101.8
ΔH = 208.0 - 214.4 = -6.4 kcal/mol